**Conformers, computed (gas phase, atoms numbered as in the SMILES, hydrogens last, from a machine-learned potential, ±0.1 kcal/mol)**

OC1CCN(Cc2ccccc2)CC1:

conformer  shape                                                                                           relative energy (kcal/mol)
1          H15-O1-C2-C3 -60°; C4-N5-C6-C7 67°; N5-C6-C7-C8 54°; O1 on C2 equatorial; C6 on N5 equatorial   0.00
2          H15-O1-C2-C3 -178°; C4-N5-C6-C7 67°; N5-C6-C7-C8 53°; O1 on C2 equatorial; C6 on N5 equatorial  0.05
3          H15-O1-C2-C3 -177°; C4-N5-C6-C7 -67°; N5-C6-C7-C8 125°; O1 on C2 axial; C6 on N5 equatorial     0.30
4          H15-O1-C2-C3 -64°; C4-N5-C6-C7 -170°; N5-C6-C7-C8 55°; O1 on C2 axial; C6 on N5 equatorial      0.80
5          H15-O1-C2-C3 -62°; C4-N5-C6-C7 63°; N5-C6-C7-C8 89°; O1 on C2 axial; C6 on N5 equatorial        1.81

C=C(C)C[C@@H](C)OC(=O)CCC:

conformer  shape                                                                                      relative energy (kcal/mol)
1          C1-C2-C4-C5 124°; C2-C4-C5-C6 -179°; C4-C5-O7-C8 148°; C5-O7-C8-O9 0°; O7-C8-C10-C11 155°  0.00
2          C1-C2-C4-C5 -116°; C2-C4-C5-C6 65°; C4-C5-O7-C8 84°; C5-O7-C8-O9 0°; O7-C8-C10-C11 163°    0.01
3          C1-C2-C4-C5 -115°; C2-C4-C5-C6 66°; C4-C5-O7-C8 82°; C5-O7-C8-O9 2°; O7-C8-C10-C11 -160°   0.01
4          C1-C2-C4-C5 -116°; C2-C4-C5-C6 65°; C4-C5-O7-C8 82°; C5-O7-C8-O9 1°; O7-C8-C10-C11 -180°   0.19
5          C1-C2-C4-C5 -117°; C2-C4-C5-C6 63°; C4-C5-O7-C8 155°; C5-O7-C8-O9 0°; O7-C8-C10-C11 -164°  0.26

CCOc1cc(C(=O)O[C@@H]2CC[C@@](B(O)O)([Si](C)(C)C)C2)co1:

conformer  shape                                                                                           relative energy (kcal/mol)
1          C1-C2-O3-C4 -64°; C2-O3-C4-C5 140°; C5-C6-C7-O8 -178°; C6-C7-O9-C10 -179°; C7-O9-C10-C11 -158°  0.00
2          C1-C2-O3-C4 179°; C2-O3-C4-C5 0°; C5-C6-C7-O8 -180°; C6-C7-O9-C10 -179°; C7-O9-C10-C11 -166°    2.04
3          C1-C2-O3-C4 -80°; C2-O3-C4-C5 -1°; C5-C6-C7-O8 -174°; C6-C7-O9-C10 179°; C7-O9-C10-C11 -75°     2.22
4          C1-C2-O3-C4 -79°; C2-O3-C4-C5 -4°; C5-C6-C7-O8 -2°; C6-C7-O9-C10 180°; C7-O9-C10-C11 -82°       2.96

C=C(C)[C@@H](O)C(=O)CCC(=O)O:

conformer  shape                                                                                                                         relative energy (kcal/mol)
1          C1-C2-C4-O5 128°; C2-C4-O5-H19 128°; C2-C4-C6-O7 -125°; C4-C6-C8-C9 155°; C6-C8-C9-C10 -65°; hydrogen bond O5-H···O7 1.99 Å   0.00
2          C1-C2-C4-O5 129°; C2-C4-O5-H19 126°; C2-C4-C6-O7 -124°; C4-C6-C8-C9 151°; C6-C8-C9-C10 -66°; hydrogen bond O5-H···O7 1.99 Å   0.00
3          C1-C2-C4-O5 -113°; C2-C4-O5-H19 102°; C2-C4-C6-O7 -106°; C4-C6-C8-C9 -179°; C6-C8-C9-C10 69°; hydrogen bond O5-H···O7 2.06 Å  1.82
4          C1-C2-C4-O5 129°; C2-C4-O5-H19 127°; C2-C4-C6-O7 -125°; C4-C6-C8-C9 161°; C6-C8-C9-C10 -62°; hydrogen bond O5-H···O7 1.98 Å   1.89
5          C1-C2-C4-O5 -31°; C2-C4-O5-H19 127°; C2-C4-C6-O7 -123°; C4-C6-C8-C9 162°; C6-C8-C9-C10 -68°; hydrogen bond O5-H···O7 1.95 Å   2.22

CS(=O)(=O)C(Cl)Cl:

conformer  shape              relative energy (kcal/mol)
1          C1-S2-C5-Cl6 62°   0.00
2          C1-S2-C5-Cl6 -56°  1.40

CCC[C@@H](C(=O)O)[Si](C)(C)C:

conformer  shape                                                                                       relative energy (kcal/mol)
1          C1-C2-C3-C4 -180°; C2-C3-C4-C5 68°; C3-C4-C5-O6 37°; C4-C5-O7-H20 -177°; C3-C4-Si8-C9 -49°  0.00
2          C1-C2-C3-C4 -60°; C2-C3-C4-C5 83°; C3-C4-C5-O6 38°; C4-C5-O7-H20 -176°; C3-C4-Si8-C9 -50°   0.76
3          C1-C2-C3-C4 179°; C2-C3-C4-C5 63°; C3-C4-C5-O6 -144°; C4-C5-O7-H20 178°; C3-C4-Si8-C9 62°   0.96
4          C1-C2-C3-C4 60°; C2-C3-C4-C5 59°; C3-C4-C5-O6 -141°; C4-C5-O7-H20 178°; C3-C4-Si8-C9 62°    1.37
5          C1-C2-C3-C4 177°; C2-C3-C4-C5 -72°; C3-C4-C5-O6 12°; C4-C5-O7-H20 180°; C3-C4-Si8-C9 37°    1.88